# Deprotonation enthalpies, computed (gas phase, 298.15 K, ±0.02 eV)

## c1n[nH]c2c1CCOC2

ion formed,atom,deprotonation enthalpy (eV)
c1n[n-]c2c1CCOC2,N,15.211

## O=C(NCC(F)(F)F)c1cccc([N+](=O)[O-])c1

ion formed,atom,deprotonation enthalpy (eV)
O=C([N-]CC(F)(F)F)c1cccc([N+](=O)[O-])c1,N,14.407